Computed isomers (isolated molecules, 298.15 K):

**C11H17N (±0.9 kJ/mol)**

| isomer | relative enthalpy (kJ/mol) |
| --- | --- |
| C=C[C@@H](C#N)C[C@H](C=C)C(C)C | 0 |
| C=C[C@@H](C#N)C[C@@H](C=C)C(C)C | 1 |

**C11H18O2S (±1 kJ/mol)**

| isomer | relative enthalpy (kJ/mol) |
| --- | --- |
| C1CC[C@@]23CSCO[C@H]2COC[C@H]3C1 | 0 |
| C1CC[C@@]23CSCO[C@@H]2COC[C@@H]3C1 | 9 |
| C1CC[C@@]23CSCO[C@@H]2COC[C@H]3C1 | 27 |
| C1CC[C@@]23CSCO[C@H]2COC[C@@H]3C1 | 57 |

**C13H23N3O3SSi (±1.3 kJ/mol)**

| isomer | relative enthalpy (kJ/mol) |
| --- | --- |
| CCO[C@@](C)(/C=C(/C(N)=O)c1nsc([Si](C)(C)C)n1)OC | 0 |
| CCO[C@@](C)(/C=C(\C(N)=O)c1nsc([Si](C)(C)C)n1)OC | 10 |

**C10H13F3N4O2 (±1.2 kJ/mol)**

| isomer | relative enthalpy (kJ/mol) |
| --- | --- |
| O[C@@H](c1cnnnc1)N1CCC[C@@H](OC(F)(F)F)C1 | 0 |
| O[C@@H](c1cnnnc1)N1CCC[C@H](OC(F)(F)F)C1 | 4 |

**C7H9ClO (±1.7 kJ/mol)**

| isomer | relative enthalpy (kJ/mol) |
| --- | --- |
| C=C(/C=C/C(C)=O)CCl | 0 |
| CC(=O)CCC#CCCl | 73 |
| O=C=C(CCl)CC1CC1 | 78 |
| O=C=C(Cl)CC1CCC1 | 98 |

**C6H14N2 (±0.8 kJ/mol)**

| isomer | relative enthalpy (kJ/mol) |
| --- | --- |
| NC[C@@H]1CC[C@@H](N)C1 | 0 |
| NC[C@@H]1CC[C@H](N)C1 | 1 |